Electron affinities of radicals, computed (gas phase, 298.15 K, machine-learned potential, ±0.02 eV):

radical,anion,electron affinity (eV)
C=CCC=C=C[CH]C(C)=O,C=CCC=C=C[CH-]C(C)=O,1.897
[CH2]C(=O)CC=C=CCC=C,C=CCC=C=CCC([CH2-])=O,2.074
CC(C)(C)CC(=O)OP([O])(=O)O,CC(C)(C)CC(=O)OP(=O)([O-])O,4.755